Relaxed molecules: calculated positions (Å); atoms in the order of the SMILES, hydrogens last

21
C6H12O2S
C 2.333 -1.227 1.398
O 1.622 -0.164 0.773
C 0.271 -0.058 1.104
O -0.409 -1.275 0.980
S 0.138 0.446 2.870
C -0.303 1.009 0.180
C -0.273 0.589 -1.266
C -1.219 1.235 -2.230
C -1.427 -0.203 -1.844
H 3.338 -1.185 0.992
H 1.878 -2.188 1.169
H 2.364 -1.094 2.480
H -0.598 -1.383 0.040
H -1.108 -0.010 3.021
H -1.329 1.213 0.492
H 0.276 1.920 0.327
H 0.707 0.347 -1.651
H -0.866 1.444 -3.228
H -1.914 1.961 -1.831
H -2.265 -0.419 -1.196
H -1.213 -0.960 -2.582

Bonds of each atom but hydrogen, with their lengths:
C1: O2 1.423, H10 1.085, H11 1.088, H12 1.091
O2: C1 1.423, C3 1.395
C3: O2 1.395, O4 1.400, S5 1.841, C6 1.524
O4: C3 1.400, H13 0.965
S5: C3 1.841, H14 1.335
C6: C3 1.524, C7 1.506, H15 1.092, H16 1.089
C7: C6 1.506, C8 1.497, C9 1.514, H17 1.080
C8: C7 1.497, C9 1.503, H18 1.079, H19 1.081
C9: C7 1.514, C8 1.503, H20 1.081, H21 1.079

SMILES: CO[C@@](O)(S)CC1CC1


21
C5H13FOSi
C -1.635 -0.586 1.632
C -0.160 -0.188 1.708
C 0.621 -1.137 2.622
Si 0.626 -0.135 0.019
O -0.257 0.901 -0.908
C -0.415 0.793 -2.304
C 0.743 1.404 -3.043
F 1.885 0.651 -2.801
H -2.204 0.106 1.012
H -1.746 -1.586 1.207
H -2.084 -0.601 2.626
H -0.092 0.823 2.121
H 0.185 -1.156 3.621
H 1.666 -0.843 2.720
H 0.598 -2.158 2.236
H 0.586 -1.478 -0.610
H 2.032 0.300 0.137
H -0.519 -0.254 -2.602
H -1.327 1.323 -2.582
H 0.561 1.401 -4.118
H 0.935 2.417 -2.695

Bonds of each atom but hydrogen, with their lengths:
C1: C2 1.530, H9 1.090, H10 1.092, H11 1.091
C2: C1 1.530, C3 1.532, Si4 1.864, H12 1.094
C3: C2 1.532, H13 1.090, H14 1.090, H15 1.092
Si4: C2 1.864, O5 1.647, H16 1.484, H17 1.476
O5: Si4 1.647, C6 1.409
C6: O5 1.409, C7 1.503, H18 1.094, H19 1.091
C7: C6 1.503, F8 1.389, H20 1.090, H21 1.088
F8: C7 1.389

SMILES: CC(C)[SiH2]OCCF


29
C10H18O
C -3.389 1.574 -0.146
O -3.195 0.898 -1.372
C -1.887 1.031 -1.818
C -1.360 -0.069 -2.656
C -0.836 0.113 -1.237
C 0.532 0.631 -1.059
C 1.485 0.338 -0.165
C 1.558 -0.625 0.995
C 2.683 -1.624 0.700
C 0.278 -1.403 1.282
C 1.933 0.181 2.244
H -4.423 1.421 0.146
H -3.201 2.646 -0.255
H -2.726 1.180 0.628
H -1.585 2.050 -2.044
H -2.023 -0.903 -2.824
H -0.696 0.181 -3.471
H -1.228 -0.595 -0.528
H 0.803 1.381 -1.798
H 2.413 0.891 -0.288
H 2.451 -2.217 -0.185
H 2.821 -2.300 1.545
H 3.627 -1.105 0.523
H 0.439 -2.051 2.145
H -0.006 -2.034 0.442
H -0.551 -0.735 1.519
H 2.067 -0.485 3.099
H 2.864 0.726 2.090
H 1.152 0.902 2.488

Bonds of each atom but hydrogen, with their lengths:
C1: O2 1.413, H12 1.085, H13 1.094, H14 1.093
O2: C1 1.413, C3 1.388
C3: O2 1.388, C4 1.480, C5 1.512, H15 1.087
C4: C3 1.480, C5 1.524, H16 1.079, H17 1.081
C5: C3 1.512, C4 1.524, C6 1.474, H18 1.076
C6: C5 1.474, C7 1.339, H19 1.087
C7: C6 1.339, C8 1.509, H20 1.087
C8: C7 1.509, C9 1.533, C10 1.525, C11 1.533
C9: C8 1.533, H21 1.090, H22 1.091, H23 1.092
C10: C8 1.525, H24 1.091, H25 1.088, H26 1.091
C11: C8 1.533, H27 1.092, H28 1.090, H29 1.091

Double bond: C6=C7

C6=C7 Z: C5 and C8 on the same side

SMILES: CO[C@@H]1C[C@H]1/C=C\C(C)(C)C